Calculated positions (Å), molecules relaxed and distorted. Atoms in the order of the SMILES, hydrogens last

O=C[C@@H](COC(F)(F)F)C1CCC1

Relaxed:
O1: at (-1.877, -0.042, -2.341)
C2: at (-1.000, 0.500, -1.718)
C3: at (-0.211, -0.167, -0.619)
C4: at (1.225, 0.301, -0.625)
O5: at (1.801, -0.113, -1.876)
C6: at (3.040, 0.338, -2.105)
F7: at (3.903, -0.035, -1.152)
F8: at (3.456, -0.147, -3.258)
F9: at (3.095, 1.674, -2.164)
C10: at (-0.861, 0.178, 0.716)
C11: at (-2.266, -0.388, 1.020)
C12: at (-1.814, -0.578, 2.485)
C13: at (-0.351, -0.531, 1.993)
H14: at (-0.758, 1.567, -1.893)
H15: at (-0.255, -1.246, -0.775)
H16: at (1.785, -0.145, 0.196)
H17: at (1.278, 1.389, -0.547)
H18: at (-0.856, 1.261, 0.868)
H19: at (-2.408, -1.344, 0.518)
H20: at (-3.125, 0.247, 0.821)
H21: at (-2.052, 0.296, 3.089)
H22: at (-2.145, -1.472, 3.006)
H23: at (0.384, -0.016, 2.608)
H24: at (0.015, -1.529, 1.753)

1.330 eV higher:
O1: at (-1.877, -0.042, -2.341)
C2: at (-1.049, 0.286, -1.683)
C3: at (-0.211, -0.167, -0.619)
C4: at (1.225, 0.301, -0.625)
O5: at (1.801, -0.113, -1.876)
C6: at (3.040, 0.338, -2.105)
F7: at (3.903, -0.035, -1.152)
F8: at (3.456, -0.147, -3.258)
F9: at (3.095, 1.674, -2.164)
C10: at (-0.861, 0.178, 0.716)
C11: at (-2.266, -0.388, 1.020)
C12: at (-1.814, -0.578, 2.485)
C13: at (-0.351, -0.531, 1.993)
H14: at (-0.758, 1.567, -1.893)
H15: at (-0.255, -1.246, -0.775)
H16: at (1.785, -0.145, 0.196)
H17: at (1.278, 1.389, -0.547)
H18: at (-0.856, 1.261, 0.868)
H19: at (-2.408, -1.344, 0.518)
H20: at (-3.125, 0.247, 0.821)
H21: at (-2.052, 0.296, 3.089)
H22: at (-2.145, -1.472, 3.006)
H23: at (0.384, -0.016, 2.608)
H24: at (0.015, -1.529, 1.753)

CSCO[SiH2]F

Relaxed:
C1: at (-0.815, -1.567, -0.880)
S2: at (-1.707, -0.019, -1.116)
C3: at (-1.027, 0.941, 0.235)
O4: at (0.278, 1.440, 0.002)
Si5: at (1.662, 0.853, 0.601)
F6: at (2.257, -0.288, -0.329)
H7: at (-0.998, -1.966, 0.115)
H8: at (0.250, -1.440, -1.051)
H9: at (-1.207, -2.265, -1.615)
H10: at (-1.049, 0.340, 1.147)
H11: at (-1.690, 1.794, 0.355)
H12: at (1.415, 0.232, 1.912)
H13: at (2.632, 1.945, 0.622)

0.171 eV higher:
C1: at (-0.807, -1.557, -0.902)
S2: at (-1.742, -0.032, -1.145)
C3: at (-1.055, 0.919, 0.260)
O4: at (0.289, 1.447, 0.006)
Si5: at (1.680, 0.836, 0.585)
F6: at (2.278, -0.284, -0.301)
H7: at (-1.018, -1.918, 0.124)
H8: at (0.249, -1.413, -1.043)
H9: at (-1.228, -2.256, -1.610)
H10: at (-1.063, 0.318, 1.155)
H11: at (-1.713, 1.811, 0.347)
H12: at (1.388, 0.241, 1.843)
H13: at (2.640, 1.977, 0.655)

C=C[C@@H](OC/C=C/N)OC(C)=O

1.218 eV higher:
C1: at (3.035, 1.385, -2.182)
C2: at (2.481, 1.382, -0.936)
C3: at (1.425, 0.421, -0.552)
O4: at (1.821, -0.366, 0.563)
C5: at (1.063, -1.428, 0.907)
C6: at (-0.202, -1.219, 1.676)
C7: at (-1.384, -1.496, 1.275)
N8: at (-2.598, -1.302, 1.893)
O9: at (0.223, 1.074, -0.345)
C10: at (-0.980, 0.718, -0.973)
C11: at (-2.080, 1.523, -0.501)
O12: at (-0.932, -0.237, -1.737)
H13: at (2.744, 0.711, -2.910)
H14: at (3.774, 2.139, -2.295)
H15: at (2.751, 1.996, -0.160)
H16: at (1.262, -0.290, -1.366)
H17: at (0.775, -2.004, -0.006)
H18: at (1.727, -2.041, 1.457)
H19: at (-0.104, -0.726, 2.622)
H20: at (-1.453, -2.081, 0.223)
H21: at (-2.572, -1.132, 2.888)
H22: at (-3.334, -2.020, 1.755)
H23: at (-2.531, 0.990, 0.299)
H24: at (-1.759, 2.505, -0.154)
H25: at (-2.838, 1.545, -1.239)

Relaxed:
C1: at (3.055, 1.415, -2.116)
C2: at (2.478, 1.372, -0.920)
C3: at (1.413, 0.387, -0.580)
O4: at (1.787, -0.276, 0.575)
C5: at (1.038, -1.460, 0.879)
C6: at (-0.218, -1.193, 1.639)
C7: at (-1.415, -1.595, 1.205)
N8: at (-2.635, -1.333, 1.828)
O9: at (0.200, 1.140, -0.345)
C10: at (-0.932, 0.689, -0.921)
C11: at (-2.117, 1.484, -0.469)
O12: at (-0.986, -0.250, -1.675)
H13: at (2.770, 0.726, -2.900)
H14: at (3.822, 2.141, -2.345)
H15: at (2.754, 2.056, -0.128)
H16: at (1.218, -0.306, -1.399)
H17: at (0.813, -2.000, -0.046)
H18: at (1.727, -2.062, 1.468)
H19: at (-0.123, -0.656, 2.577)
H20: at (-1.503, -2.101, 0.251)
H21: at (-2.564, -1.112, 2.807)
H22: at (-3.343, -2.028, 1.661)
H23: at (-2.556, 0.959, 0.380)
H24: at (-1.828, 2.483, -0.158)
H25: at (-2.851, 1.521, -1.269)

Nc1ccc(/C(O)=C/C(=O)CC(F)(F)F)cc1

2.914 eV higher:
N1: at (2.657, -1.722, 3.960)
C2: at (1.915, -1.441, 2.877)
C3: at (1.158, -2.537, 2.251)
C4: at (0.460, -2.310, 1.107)
C5: at (0.298, -1.048, 0.615)
C6: at (-0.505, -0.714, -0.592)
O7: at (-1.229, -1.776, -0.990)
C8: at (-0.431, 0.451, -1.352)
C9: at (-1.361, 0.614, -2.488)
O10: at (-1.991, -0.234, -2.892)
C11: at (-1.350, 1.900, -3.163)
C12: at (-2.016, 3.115, -2.304)
F13: at (-3.171, 2.710, -1.989)
F14: at (-2.092, 4.163, -3.100)
F15: at (-1.307, 3.372, -1.214)
C16: at (1.163, 0.065, 1.218)
C17: at (1.798, -0.216, 2.342)
H18: at (2.387, -2.643, 4.515)
H19: at (2.854, -0.979, 4.636)
H20: at (1.242, -3.522, 2.660)
H21: at (-0.061, -3.022, 0.598)
H22: at (-1.646, -1.312, -1.833)
H23: at (0.161, 1.358, -0.977)
H24: at (-1.902, 1.816, -4.070)
H25: at (-0.298, 2.314, -3.442)
H26: at (1.042, 1.172, 0.838)
H27: at (2.245, 0.563, 2.745)

Relaxed:
N1: at (2.671, -1.764, 3.989)
C2: at (1.874, -1.495, 2.889)
C3: at (1.179, -2.522, 2.242)
C4: at (0.426, -2.257, 1.113)
C5: at (0.348, -0.964, 0.585)
C6: at (-0.456, -0.716, -0.611)
O7: at (-1.195, -1.743, -1.000)
C8: at (-0.472, 0.469, -1.309)
C9: at (-1.317, 0.621, -2.450)
O10: at (-2.038, -0.287, -2.892)
C11: at (-1.332, 1.955, -3.177)
C12: at (-1.971, 3.061, -2.377)
F13: at (-3.187, 2.726, -1.941)
F14: at (-2.101, 4.167, -3.120)
F15: at (-1.243, 3.398, -1.302)
C16: at (1.045, 0.060, 1.236)
C17: at (1.797, -0.198, 2.367)
H18: at (2.432, -2.593, 4.504)
H19: at (2.864, -0.979, 4.587)
H20: at (1.234, -3.529, 2.631)
H21: at (-0.110, -3.056, 0.624)
H22: at (-1.682, -1.440, -1.816)
H23: at (0.141, 1.293, -0.994)
H24: at (-1.906, 1.836, -4.092)
H25: at (-0.320, 2.277, -3.419)
H26: at (0.991, 1.075, 0.870)
H27: at (2.327, 0.607, 2.859)

C[Si](C)(C)[C@@H]1C=CCC[C@@H]1CC(=O)O

0.245 eV higher:
C1: at (-0.061, -2.251, -1.459)
Si2: at (0.791, -1.272, -0.108)
C3: at (2.565, -1.690, -0.312)
C4: at (0.181, -1.858, 1.562)
C5: at (0.582, 0.603, -0.367)
C6: at (1.658, 1.324, 0.396)
C7: at (1.437, 2.145, 1.427)
C8: at (0.068, 2.455, 1.955)
C9: at (-0.982, 1.501, 1.400)
C10: at (-0.785, 1.260, -0.097)
C11: at (-1.977, 0.495, -0.653)
C12: at (-1.972, 0.339, -2.148)
O13: at (-1.231, 0.886, -2.920)
O14: at (-2.950, -0.499, -2.557)
H15: at (0.278, -3.288, -1.420)
H16: at (-1.148, -2.262, -1.374)
H17: at (0.193, -1.859, -2.446)
H18: at (3.180, -1.199, 0.594)
H19: at (2.781, -2.724, -0.195)
H20: at (3.044, -1.275, -1.164)
H21: at (0.454, -2.906, 1.703)
H22: at (-0.903, -1.785, 1.663)
H23: at (0.637, -1.284, 2.370)
H24: at (0.802, 0.723, -1.435)
H25: at (2.679, 1.161, 0.074)
H26: at (2.279, 2.635, 1.899)
H27: at (0.071, 2.416, 3.046)
H28: at (-0.190, 3.486, 1.692)
H29: at (-0.923, 0.546, 1.927)
H30: at (-1.980, 1.902, 1.582)
H31: at (-0.767, 2.238, -0.590)
H32: at (-2.070, -0.496, -0.205)
H33: at (-2.903, 1.018, -0.404)
H34: at (-2.892, -0.529, -3.520)

Relaxed:
C1: at (-0.061, -2.251, -1.459)
Si2: at (0.791, -1.272, -0.108)
C3: at (2.621, -1.646, -0.229)
C4: at (0.181, -1.858, 1.562)
C5: at (0.582, 0.603, -0.367)
C6: at (1.658, 1.324, 0.396)
C7: at (1.437, 2.145, 1.427)
C8: at (0.068, 2.455, 1.955)
C9: at (-0.982, 1.501, 1.400)
C10: at (-0.785, 1.260, -0.097)
C11: at (-1.977, 0.495, -0.653)
C12: at (-1.972, 0.339, -2.148)
O13: at (-1.231, 0.886, -2.920)
O14: at (-2.950, -0.499, -2.557)
H15: at (0.278, -3.288, -1.420)
H16: at (-1.148, -2.262, -1.374)
H17: at (0.193, -1.859, -2.446)
H18: at (3.180, -1.199, 0.594)
H19: at (2.781, -2.724, -0.195)
H20: at (3.044, -1.275, -1.164)
H21: at (0.454, -2.906, 1.703)
H22: at (-0.903, -1.785, 1.663)
H23: at (0.637, -1.284, 2.370)
H24: at (0.802, 0.723, -1.435)
H25: at (2.679, 1.161, 0.074)
H26: at (2.279, 2.635, 1.899)
H27: at (0.071, 2.416, 3.046)
H28: at (-0.190, 3.486, 1.692)
H29: at (-0.923, 0.546, 1.927)
H30: at (-1.980, 1.902, 1.582)
H31: at (-0.767, 2.238, -0.590)
H32: at (-2.070, -0.496, -0.205)
H33: at (-2.903, 1.018, -0.404)
H34: at (-2.892, -0.529, -3.520)

O=C[C@@H](/C=C/CF)CF

Relaxed:
O1: at (-1.514, -2.494, 1.251)
C2: at (-0.661, -1.644, 1.320)
C3: at (-0.807, -0.254, 0.734)
C4: at (0.247, -0.059, -0.317)
C5: at (1.260, 0.799, -0.214)
C6: at (2.272, 0.988, -1.290)
F7: at (3.546, 0.750, -0.784)
C8: at (-2.209, -0.056, 0.193)
F9: at (-2.344, 1.255, -0.236)
H10: at (0.307, -1.844, 1.810)
H11: at (-0.627, 0.458, 1.545)
H12: at (0.155, -0.674, -1.207)
H13: at (1.364, 1.422, 0.667)
H14: at (2.103, 0.297, -2.114)
H15: at (2.264, 2.010, -1.665)
H16: at (-2.401, -0.713, -0.654)
H17: at (-2.954, -0.243, 0.962)

0.147 eV higher:
O1: at (-1.514, -2.494, 1.251)
C2: at (-0.661, -1.644, 1.320)
C3: at (-0.807, -0.254, 0.734)
C4: at (0.247, -0.059, -0.317)
C5: at (1.260, 0.799, -0.214)
C6: at (2.272, 0.988, -1.290)
F7: at (3.546, 0.750, -0.784)
C8: at (-2.209, -0.056, 0.193)
F9: at (-2.344, 1.255, -0.236)
H10: at (0.403, -1.864, 1.859)
H11: at (-0.627, 0.458, 1.545)
H12: at (0.155, -0.674, -1.207)
H13: at (1.364, 1.422, 0.667)
H14: at (2.103, 0.297, -2.114)
H15: at (2.264, 2.010, -1.665)
H16: at (-2.401, -0.713, -0.654)
H17: at (-2.954, -0.243, 0.962)